Distorted molecules: calculated positions (Å), displacements from the relaxed shape (Å), forces (eV/Å, ±0.009) and work on the way back, half of force times distance (eV); atoms in the order of the SMILES, hydrogens last

**N#C[C@@H]1NC(=O)[C@@H]1CCl**

N1: at (-1.91, 1.01, 1.99); moved by (-0.03, 0.04, 0.01); force (3.68, -1.06, -1.59); work (0.08)
C2: at (-0.84, 0.73, 1.53); moved by (0.00, 0.00, 0.00); force (-4.29, 1.44, 1.81); work (0.00)
C3: at (0.45, 0.49, 0.94); moved by (-0.02, 0.04, 0.01); force (1.34, -1.14, -0.31); work (0.04)
N4: at (0.93, 1.49, -0.03); moved by (0.02, 0.02, -0.02); force (-0.51, -0.05, 0.86); work (0.01)
C5: at (0.81, 0.66, -1.13); moved by (-0.03, -0.01, 0.00); force (0.64, 1.06, 0.44); work (0.01)
O6: at (1.01, 0.87, -2.28); moved by (0.00, 0.00, 0.01); force (-0.12, -0.23, -0.72); work (0.00)
C7: at (0.46, -0.55, -0.26); moved by (0.00, 0.01, 0.00); force (0.70, 0.24, 0.53); work (0.00)
C8: at (-0.80, -1.21, -0.63); moved by (0.03, 0.03, 0.00); force (-1.21, -1.19, -0.34); work (0.04)
Cl9: at (-1.18, -2.57, 0.51); moved by (0.00, -0.02, 0.00); force (0.09, 0.41, -0.12); work (0.00)
H10: at (1.18, 0.22, 1.72); moved by (0.00, 0.00, 0.00); force (-0.37, 0.31, -0.32); work (0.00)
H11: at (0.97, 2.50, 0.14); moved by (-0.05, 0.03, 0.05); force (0.02, -0.52, -0.54); work (0.02)
H12: at (1.29, -1.28, -0.19); moved by (0.02, 0.00, 0.00); force (-0.44, 0.45, 0.01); work (0.00)
H13: at (-1.68, -0.56, -0.64); moved by (-0.01, -0.01, -0.03); force (0.14, 0.14, 0.29); work (0.01)
H14: at (-0.77, -1.68, -1.61); moved by (-0.02, -0.01, 0.02); force (0.31, 0.13, 0.01); work (0.00)

Sum of the work: 0.23 eV. Energy above the relaxed shape: 0.23 eV

**CCC=C=Cc1ccc(N)cc1**

C1: at (3.51, 0.29, 0.45); moved by (-0.03, -0.04, -0.01); force (1.36, 2.80, 0.52); work (0.08)
C2: at (3.31, -0.08, 1.90); moved by (0.04, -0.03, -0.01); force (-2.37, 1.17, -0.66); work (0.06)
C3: at (1.85, 0.25, 2.32); moved by (-0.01, -0.01, -0.04); force (2.46, -1.64, 2.60); work (0.06)
C4: at (0.94, 0.83, 1.65); moved by (-0.01, 0.01, 0.03); force (-1.86, 1.25, -2.09); work (0.02)
C5: at (0.02, 1.35, 0.85); moved by (-0.01, -0.01, 0.00); force (1.22, 0.50, 1.26); work (0.01)
C6: at (-0.84, 0.58, 0.00); moved by (0.05, -0.03, 0.02); force (-2.67, 1.98, -1.64); work (0.11)
C7: at (-1.86, 1.32, -0.76); moved by (-0.02, 0.03, 0.02); force (1.76, -2.80, 0.80); work (0.05)
C8: at (-2.72, 0.62, -1.59); moved by (0.00, 0.01, 0.02); force (-0.22, 0.84, -0.25); work (0.00)
C9: at (-2.68, -0.77, -1.70); moved by (0.00, 0.01, 0.00); force (0.40, -0.82, 0.06); work (0.00)
N10: at (-3.52, -1.46, -2.59); moved by (0.00, 0.01, -0.01); force (1.41, -1.29, 0.73); work (0.01)
C11: at (-1.71, -1.47, -0.96); moved by (0.02, 0.00, -0.02); force (-0.35, -0.41, 0.02); work (0.00)
C12: at (-0.84, -0.79, -0.11); moved by (0.01, 0.00, 0.01); force (0.36, -0.82, 0.06); work (0.00)
H13: at (4.54, 0.09, 0.18); moved by (-0.02, 0.01, 0.00); force (0.03, -0.17, -0.26); work (0.00)
H14: at (2.85, -0.19, -0.22); moved by (-0.01, 0.00, -0.01); force (-0.72, -0.56, -0.55); work (-0.01)
H15: at (3.39, 1.43, 0.34); moved by (-0.01, 0.03, 0.03); force (0.00, -1.69, 0.01); work (0.03)
H16: at (3.97, 0.46, 2.56); moved by (0.00, 0.01, -0.01); force (0.47, 0.24, 0.24); work (0.00)
H17: at (3.45, -1.11, 2.02); moved by (0.01, 0.01, -0.02); force (0.24, -1.38, 0.42); work (0.01)
H18: at (1.61, -0.03, 3.37); moved by (0.00, -0.02, -0.01); force (0.11, 0.14, -0.63); work (0.00)
H19: at (-0.09, 2.44, 0.85); moved by (-0.03, 0.00, 0.02); force (-0.04, -0.38, -0.10); work (0.00)
H20: at (-1.88, 2.37, -0.71); moved by (0.01, 0.00, 0.01); force (-0.09, 1.04, 0.07); work (0.00)
H21: at (-3.41, 1.18, -2.22); moved by (0.03, 0.02, -0.02); force (0.00, -0.22, 0.19); work (0.00)
H22: at (-3.72, -2.42, -2.31); moved by (-0.02, 0.00, 0.00); force (0.20, 0.62, -0.17); work (0.00)
H23: at (-4.34, -0.99, -2.81); moved by (0.04, 0.00, -0.03); force (-1.46, 0.91, -0.39); work (0.02)
H24: at (-1.64, -2.57, -1.00); moved by (0.03, -0.02, 0.01); force (-0.14, 0.68, -0.12); work (0.01)
H25: at (-0.11, -1.35, 0.47); moved by (0.01, -0.01, 0.01); force (-0.10, -0.01, -0.12); work (0.00)

Sum of the work: 0.47 eV. Energy above the relaxed shape: 0.50 eV

**COCCCCc1ccc(N)cc1**

C1: at (-2.50, -4.00, 1.69); moved by (0.00, 0.08, 0.09); force (0.82, -5.00, -5.68); work (0.46)
O2: at (-2.19, -3.08, 0.66); moved by (0.02, -0.03, -0.04); force (-0.86, 0.47, 1.73); work (0.05)
C3: at (-1.58, -2.02, 1.34); moved by (-0.01, -0.06, 0.00); force (1.43, 1.28, 1.17); work (0.05)
C4: at (-1.28, -0.94, 0.37); moved by (-0.01, -0.04, 0.06); force (-0.11, 3.70, -2.78); work (0.16)
C5: at (-0.31, -1.36, -0.78); moved by (-0.01, 0.01, -0.02); force (-2.05, -0.83, -0.35); work (-0.01)
C6: at (0.00, -0.37, -1.89); moved by (-0.01, -0.08, -0.09); force (-0.95, 3.79, 4.43); work (0.35)
C7: at (0.74, 0.91, -1.20); moved by (0.04, 0.00, 0.02); force (-2.35, 0.64, -1.54); work (0.06)
C8: at (-0.08, 2.14, -1.03); moved by (-0.10, 0.03, -0.03); force (10.06, -1.78, 2.35); work (0.56)
C9: at (0.63, 3.25, -0.46); moved by (-0.02, 0.04, -0.02); force (-2.61, -0.22, -0.26); work (-0.02)
C10: at (1.94, 3.15, -0.05); moved by (-0.05, 0.01, 0.02); force (1.71, -0.67, -0.37); work (0.05)
N11: at (2.63, 4.19, 0.52); moved by (0.02, -0.04, -0.04); force (-0.64, 2.66, 0.31); work (0.07)
C12: at (2.69, 1.98, -0.26); moved by (0.01, 0.03, 0.02); force (0.46, -0.44, -0.02); work (0.00)
C13: at (2.12, 0.90, -0.87); moved by (0.08, 0.05, -0.03); force (-2.68, -0.16, 0.00); work (0.11)
H14: at (-2.99, -4.92, 1.04); moved by (-0.01, -0.04, 0.00); force (0.89, 2.00, 1.82); work (0.04)
H15: at (-3.15, -3.79, 2.44); moved by (0.03, -0.05, 0.05); force (-1.84, 1.51, 2.13); work (0.01)
H16: at (-1.56, -4.43, 2.01); moved by (0.03, 0.04, -0.06); force (0.26, 0.00, 0.77); work (0.02)
H17: at (-2.15, -1.57, 2.20); moved by (0.07, 0.00, 0.07); force (-0.16, -0.73, -0.85); work (0.04)
H18: at (-0.61, -2.34, 1.82); moved by (0.03, -0.03, 0.01); force (-0.67, -0.05, -0.47); work (0.01)
H19: at (-2.27, -0.54, -0.19); moved by (-0.06, 0.04, -0.04); force (1.93, -0.92, 1.47); work (0.11)
H20: at (-0.79, 0.01, 0.84); moved by (0.06, 0.04, 0.01); force (-1.04, -1.67, -0.29); work (0.07)
H21: at (0.58, -1.72, -0.34); moved by (-0.05, -0.03, -0.05); force (1.44, -0.34, 0.61); work (0.05)
H22: at (-0.77, -2.25, -1.23); moved by (-0.05, 0.00, 0.03); force (0.08, -0.03, -0.07); work (0.00)
H23: at (-0.91, 0.05, -2.32); moved by (0.01, 0.03, -0.04); force (-0.01, -0.30, -0.10); work (0.00)
H24: at (0.59, -0.73, -2.63); moved by (-0.05, 0.00, -0.04); force (1.83, -1.39, -2.21); work (0.00)
H25: at (-1.00, 2.19, -1.29); moved by (0.03, 0.00, 0.00); force (-6.02, 0.26, -1.70); work (0.09)
H26: at (0.03, 4.17, -0.26); moved by (-0.06, 0.04, 0.02); force (0.90, -0.76, -0.23); work (0.04)
H27: at (3.64, 4.27, 0.40); moved by (0.03, 0.03, -0.04); force (-1.06, -0.24, -0.15); work (0.02)
H28: at (2.12, 5.09, 0.32); moved by (-0.09, -0.03, -0.01); force (1.19, -1.01, 0.48); work (0.04)
H29: at (3.74, 1.85, 0.05); moved by (0.02, -0.03, 0.04); force (-0.50, 0.65, 0.00); work (0.01)
H30: at (2.63, -0.03, -0.98); moved by (0.03, 0.03, 0.02); force (0.56, -0.43, -0.19); work (0.00)

Sum of the work: 2.43 eV. Energy above the relaxed shape: 2.40 eV

**N#CC[C@@H]1COC(=O)[C@H]1c1cccs1**

N1: at (0.48, -0.65, -3.54); moved by (0.00, 0.00, 0.00); force (0.03, -0.14, 0.14); work (0.00)
C2: at (-0.03, 0.07, -2.80); moved by (0.00, 0.00, 0.00); force (-0.57, 1.34, 0.08); work (0.00)
C3: at (-0.67, 1.08, -1.87); moved by (-0.03, 0.11, -0.06); force (1.84, -8.37, 4.11); work (0.61)
C4: at (0.28, 1.21, -0.62); moved by (0.00, 0.00, 0.00); force (-0.42, 0.86, -0.78); work (0.00)
C5: at (1.63, 1.84, -0.95); moved by (0.00, 0.00, 0.00); force (-0.01, -0.02, 0.10); work (0.00)
O6: at (2.47, 1.51, 0.17); moved by (0.00, 0.00, 0.00); force (0.03, -0.03, 0.03); work (0.00)
C7: at (1.99, 0.42, 0.82); moved by (0.00, 0.00, 0.00); force (0.03, 0.14, -0.06); work (0.00)
O8: at (2.52, -0.04, 1.79); moved by (0.00, 0.00, 0.00); force (-0.04, -0.03, -0.02); work (0.00)
C9: at (0.73, -0.06, 0.11); moved by (0.00, 0.00, 0.00); force (-0.28, -0.10, -0.30); work (0.00)
C10: at (-0.29, -0.71, 0.98); moved by (0.00, 0.00, 0.00); force (-0.02, -0.02, 0.01); work (0.00)
C11: at (-0.83, -1.96, 0.82); moved by (0.00, 0.00, 0.00); force (0.02, 0.02, -0.02); work (0.00)
C12: at (-1.81, -2.26, 1.80); moved by (0.00, 0.00, 0.00); force (-0.03, -0.05, 0.01); work (0.00)
C13: at (-2.01, -1.24, 2.68); moved by (0.00, 0.00, 0.00); force (0.00, 0.01, 0.02); work (0.00)
S14: at (-0.99, 0.09, 2.33); moved by (0.00, 0.00, 0.00); force (0.00, 0.00, -0.01); work (0.00)
H15: at (-0.89, 1.91, -2.30); moved by (0.00, 0.00, 0.00); force (-1.37, 5.31, -2.77); work (0.00)
H16: at (-1.57, 0.52, -1.46); moved by (0.00, 0.00, 0.00); force (0.67, 1.05, -0.64); work (0.00)
H17: at (-0.25, 1.85, 0.09); moved by (0.00, 0.00, 0.00); force (0.06, 0.01, 0.09); work (0.00)
H18: at (1.60, 2.92, -1.03); moved by (0.00, 0.00, 0.00); force (0.01, 0.01, 0.00); work (0.00)
H19: at (2.06, 1.41, -1.85); moved by (0.00, 0.00, 0.00); force (0.00, 0.00, 0.01); work (0.00)
H20: at (1.07, -0.79, -0.62); moved by (0.00, 0.00, 0.00); force (0.01, -0.03, 0.00); work (0.00)
H21: at (-0.52, -2.63, 0.03); moved by (0.00, 0.00, 0.00); force (0.00, 0.00, 0.00); work (0.00)
H22: at (-2.35, -3.20, 1.85); moved by (0.00, 0.00, 0.00); force (0.02, 0.03, 0.00); work (0.00)
H23: at (-2.68, -1.20, 3.52); moved by (0.00, 0.00, 0.00); force (0.00, 0.00, -0.01); work (0.00)

Sum of the work: 0.61 eV. Energy above the relaxed shape: 0.56 eV